Heats of reaction, calculated (gas phase, 298.15 K, ±0.6 kcal/mol)

| reaction | type | ΔH (kcal/mol) | ΔG (kcal/mol) | log10 K |
| --- | --- | --- | --- | --- |
| C=CS(=O)(=O)CCS + bromine, BrBr = O=S(=O)(CCS)C(Br)CBr | addition of bromine to the C=C bond | -23.9 | -12.2 | 9.0 |
| C=CS(=O)(=O)CCS + water, O = O=S(=O)(CCO)CCS | addition of water to the C=C bond | -12.4 | -0.8 | 0.6 |
| C=CS(=O)(=O)CCS + hydrogen chloride, Cl = CC(Cl)S(=O)(=O)CCS | addition of hydrogen chloride to the C=C bond | -16.0 | -5.1 | 3.7 |
| C=CS(=O)(=O)CCS + chlorine, ClCl = C=CS(=O)(=O)CC(S)Cl + hydrogen chloride, Cl | chlorination of a saturated carbon | -25.8 | -24.7 | 18.1 |
| C=C(C)CCS(C)=O + hydrogen chloride, Cl = CS(=O)CCC(C)(C)Cl | addition of hydrogen chloride to the C=C bond | -18.0 | -6.8 | 5.0 |
| C=C(C)CCS(C)=O + 1,3-butadiene, C=CC=C = CS(=O)CCC1(C)CC=CCC1 | Diels-Alder reaction with 1,3-butadiene | -38.3 | -22.6 | 16.5 |
| C=C(C)CCS(C)=O + hydrogen chloride, Cl = CC(CCl)CCS(C)=O | addition of hydrogen chloride to the C=C bond | -12.5 | -1.8 | 1.3 |
| C=C(C)CCS(C)=O + bromine, BrBr = CS(=O)CCC(C)(Br)CBr | addition of bromine to the C=C bond | -29.7 | -17.4 | 12.7 |
| CC(=O)NCCS(C)=O + methane, C = CCNC(C)=O + dimethyl sulfoxide, CS(C)=O | exchange of groups with methane | 5.5 | 2.6 | -1.9 |
| CC(=O)NCCS(C)=O + water, O = acetic acid, CC(=O)O + CS(=O)CCN | hydrolysis of the C(=O)-N bond | 7.3 | 5.9 | -4.3 |
| CC(=O)NCCS(C)=O + chlorine, ClCl = CC(=O)NCC(Cl)S(C)=O + hydrogen chloride, Cl | chlorination of a saturated carbon | -28.0 | -27.5 | 20.2 |
| CC(=O)NCCS(C)=O + methane, C = ethane, CC + CS(=O)CCNC=O | exchange of groups with methane | 9.0 | 8.7 | -6.4 |
| CS(=O)CCC(F)F + methane, C = CCCS(C)=O + FCF | exchange of groups with methane | 8.9 | 6.8 | -5.0 |
| CS(=O)CCC(F)F + methane, C = CCC(F)F + dimethyl sulfoxide, CS(C)=O | exchange of groups with methane | 2.5 | 0.2 | -0.2 |
| CS(=O)CCC(F)F + chlorine, ClCl = O=S(CCl)CCC(F)F + hydrogen chloride, Cl | chlorination of a saturated carbon | -24.6 | -24.3 | 17.8 |
| CS(=O)CCC(F)F + chlorine, ClCl = CS(=O)C(Cl)CC(F)F + hydrogen chloride, Cl | chlorination of a saturated carbon | -27.4 | -27.0 | 19.8 |
| CS(=O)CCC1CCC1 + hydrogen, [H][H] = CCCCCCS(C)=O | opening of the four-membered ring with hydrogen | -33.6 | -26.7 | 19.6 |
| CS(=O)CCC1CCC1 + hydrogen, [H][H] = CCC(C)CCS(C)=O | opening of the four-membered ring with hydrogen | -34.4 | -27.1 | 19.9 |
| CS(=O)CCC1CCC1 + chlorine, ClCl = O=S(CCl)CCC1CCC1 + hydrogen chloride, Cl | chlorination of a saturated carbon | -25.2 | -24.6 | 18.1 |
| CS(=O)CCC1CCC1 + chlorine, ClCl = CS(=O)C(Cl)CC1CCC1 + hydrogen chloride, Cl | chlorination of a saturated carbon | -29.3 | -28.6 | 21.0 |
| CS(=O)CCC1CO1 + water, O = CS(=O)CCC(O)CO | opening of the epoxide with water | -25.9 | -13.8 | 10.1 |
| CS(=O)CCC1CO1 + chlorine, ClCl = CS(=O)C(Cl)CC1CO1 + hydrogen chloride, Cl | chlorination of a saturated carbon | -28.5 | -27.7 | 20.3 |
| CS(=O)CCC1CO1 + methane, C = methyloxirane, CC1CO1 + CCS(C)=O | exchange of groups with methane | 2.7 | 0.8 | -0.6 |
| CS(=O)CCC1CO1 + methane, C = ethyloxirane, CCC1CO1 + dimethyl sulfoxide, CS(C)=O | exchange of groups with methane | 3.5 | 1.6 | -1.2 |
| CS(=O)CCS(C)=O + methane, C = CCS(C)=O + dimethyl sulfoxide, CS(C)=O | exchange of groups with methane | 3.1 | 1.2 | -0.9 |
| CS(=O)CCS(C)=O + chlorine, ClCl = CS(=O)CC(Cl)S(C)=O + hydrogen chloride, Cl | chlorination of a saturated carbon | -27.2 | -26.4 | 19.3 |
| CS(=O)CCS(C)=O + chlorine, ClCl = CS(=O)CCS(=O)CCl + hydrogen chloride, Cl | chlorination of a saturated carbon | -24.0 | -23.1 | 16.9 |
| CS(=O)CC[N+](=O)[O-] + methane, C = CC[N+](=O)[O-] + dimethyl sulfoxide, CS(C)=O | exchange of groups with methane | 1.4 | -1.3 | 0.9 |
| CS(=O)CC[N+](=O)[O-] + chlorine, ClCl = CS(=O)CC(Cl)[N+](=O)[O-] + hydrogen chloride, Cl | chlorination of a saturated carbon | -23.4 | -23.2 | 17.0 |
| CS(=O)CC[N+](=O)[O-] + 3 hydrogen, [H][H] = CS(=O)CCN + 2 water, O | reduction of the nitro group with hydrogen | -105.1 | -101.7 | 74.6 |
| CS(=O)CC[N+](=O)[O-] + chlorine, ClCl = CS(=O)C(Cl)C[N+](=O)[O-] + hydrogen chloride, Cl | chlorination of a saturated carbon | -26.3 | -26.1 | 19.1 |